A relaxed molecule, calculated positions (Å). Atoms in the order of the SMILES, hydrogens last

O=[N+]([O-])C1=C[C@H](OC(F)(F)F)C1:

Angles: O1–N2–O3 126°, O1–N2–C4 117°, O3–N2–C4 116°, N2–C4–C5 131°, N2–C4–C12 131°, C5–C4–C12 98°, C4–C5–C6 91°, C5–C6–O7 112°, C5–C6–C12 88°, O7–C6–C12 116°, C6–O7–C8 115°, O7–C8–F9 112°, O7–C8–F10 108°, O7–C8–F11 112°, F9–C8–F10 109°, F9–C8–F11 107°, F10–C8–F11 109°, C4–C12–C6 83°

atom x y z
O1 -1.386 -3.160 1.524
N2 -0.820 -2.141 1.891
O3 -0.449 -1.889 3.030
C4 -0.555 -1.133 0.895
C5 -0.871 -1.076 -0.400
C6 -0.324 0.326 -0.498
O7 0.734 0.419 -1.449
C8 1.170 1.667 -1.690
F9 1.601 2.277 -0.580
F10 2.167 1.598 -2.547
F11 0.216 2.447 -2.208
C12 0.108 0.207 1.002
H13 -1.358 -1.735 -1.099
H14 -1.071 1.093 -0.690
H15 1.185 0.179 1.131
H16 -0.343 0.921 1.687